**Proton affinities of COC(=O)C=CC(=O)O, calculated (gas phase, 298.15 K, ±0.5 kcal/mol)**

ion formed: atom, proton affinity (kcal/mol)
- COC(=[OH+])C=CC(=O)O: O, 193.6